Tautomeric equilibria (computed, isolated molecules, 298.15 K, from a machine-learned potential, ±0.5 kcal/mol)

tautomer A: tautomer B; ΔH (A to B) (kcal/mol); ΔG (A to B) (kcal/mol)
- CC(=O)Oc1cnc(CN)nc1: C=C(O)Oc1cnc(CN)nc1; 26.2; 26.8